Enthalpies of isomers of C7H9FO2, computed (gas phase, 298.15 K, ±0.02 eV)

| isomer | relative enthalpy (eV) |
| --- | --- |
| C=C(C)[C@H](O)/C=C/C(=O)F | 0.000 |
| C=CC[C@H](O)/C=C/C(=O)F | 0.063 |
| C=C(C)C(=O)/C=C/[C@H](O)F | 0.309 |